Electron affinities of radicals, computed (gas phase, 298.15 K, machine-learned potential, ±0.02 eV)

radical: anion; electron affinity (eV)
[C]#Cc1cccnc1C(=O)OC: [C-]#Cc1cccnc1C(=O)OC; 3.599
N#C[CH]CCCCCl: N#C[CH-]CCCCCl; 1.662
[NH]c1cnc(Br)cn1: [NH-]c1cnc(Br)cn1; 2.466
[NH]C(=O)c1c[nH]c2cc(S)ccc12: [NH-]C(=O)c1c[nH]c2cc(S)ccc12; 3.000
NC(=O)C1=C[N]c2cc(S)ccc21: NC(=O)c1c[n-]c2cc(S)ccc12; 3.089
NC(=O)c1c[nH]c2cc([S])ccc12: NC(=O)c1c[nH]c2cc([S-])ccc12; 2.470
CC(CC[NH])OC(=O)CBr: CC(CC[NH-])OC(=O)CBr; 1.270
CC(CCN)OC(=O)[CH]Br: CC(CCN)OC(=O)[CH-]Br; 2.060
N[C](C(=O)NCOc1ccccc1)C1CC1: N[C-](C(=O)NCOc1ccccc1)C1CC1; 1.321
NC(C(=O)[N]COc1ccccc1)C1CC1: NC(C(=O)[N-]COc1ccccc1)C1CC1; 3.385
CCc1cccc(S(=O)(=O)[N]CS)c1: CCc1cccc(S(=O)(=O)[N-]CS)c1; 3.558
CCc1cccc(S(=O)(=O)NC[S])c1: CCc1cccc(S(=O)(=O)NC[S-])c1; 2.982
N#C[CH]NS(=O)(=O)c1cccc(Br)c1: N#C[CH-]NS(=O)(=O)c1cccc(Br)c1; 2.243
N#CC[N]S(=O)(=O)c1cccc(Br)c1: N#CC[N-]S(=O)(=O)c1cccc(Br)c1; 3.913
C=CC(CF)OC(=O)[CH]Oc1ccccc1: C=CC(CF)OC(=O)[CH-]Oc1ccccc1; 2.048